## Calculated proton affinities (isolated molecules, 298.15 K, from a machine-learned potential, ±2 kJ/mol)

### CN(CBr)C(=O)CC(C)(C)C

| ion formed | atom | proton affinity (kJ/mol) |
| --- | --- | --- |
| CN(CBr)C(=[OH+])CC(C)(C)C | O | 897.1 |

### O=C(O)c1ncccc1F

| ion formed | atom | proton affinity (kJ/mol) |
| --- | --- | --- |
| O=C(O)c1[nH+]cccc1F | N | 899.1 |
| OC(=[OH+])c1ncccc1F | O | 842.6 |

### COC1CCCC1OC(C)=O

| ion formed | atom | proton affinity (kJ/mol) |
| --- | --- | --- |
| C[OH+]C1CCCC1OC(C)=O | O | 902.9 |
| COC1CCCC1OC(C)=[OH+] | O | 901.0 |
| COC1CCCC1[OH+]C(C)=O | O | 810.7 |

### OCCCO[SiH2]c1cccs1

| ion formed | atom | proton affinity (kJ/mol) |
| --- | --- | --- |
| OCCC[OH+][SiH2]c1cccs1 | O | 883.5 |

### CN(C)c1cc2ccc(O)cc2o1

| ion formed | atom | proton affinity (kJ/mol) |
| --- | --- | --- |
| C[NH+](C)c1cc2ccc(O)cc2o1 | N | 910.7 |
| CN(C)c1cc2ccc([OH2+])cc2o1 | O | 782.2 |

### COC(=O)C1CC(C(F)(F)F)OC1=O

| ion formed | atom | proton affinity (kJ/mol) |
| --- | --- | --- |
| COC(=[OH+])C1CC(C(F)(F)F)OC1=O | O | 832.8 |
| COC(=O)C1CC(C(F)(F)F)OC1=[OH+] | O | 832.2 |

### FCSCCl

| ion formed | atom | proton affinity (kJ/mol) |
| --- | --- | --- |
| FC[SH+]CCl | S | 755.7 |

### CC(C)C1CCCC(C2CC2)N1

| ion formed | atom | proton affinity (kJ/mol) |
| --- | --- | --- |
| CC(C)C1CCCC(C2CC2)[NH2+]1 | N | 985.6 |

### O=C(C[N+](=O)[O-])OCc1ccccc1

| ion formed | atom | proton affinity (kJ/mol) |
| --- | --- | --- |
| O=[N+]([O-])CC(=[OH+])OCc1ccccc1 | O | 824.9 |

### SCC=CBr

| ion formed | atom | proton affinity (kJ/mol) |
| --- | --- | --- |
| [SH2+]CC=CBr | S | 794.2 |